Calculated reaction energies (isolated molecules, 298.15 K, machine-learned potential, ±0.6 kcal/mol)

reaction: type, ΔH (kcal/mol), ΔG (kcal/mol)
O=C(O)CC1CO1 + ClCl ⇌ O=C(O)C(Cl)C1CO1 + Cl: chlorination of a saturated carbon, -24.6, -24.0
O=C(O)CC1CO1 + CN ⇌ CNC(=O)CC1CO1 + O: condensation of the acid with methylamine, -8.4, -7.5
O=C(O)CC1CO1 ⇌ CC1CO1 + O=C=O: loss of carbon dioxide, -8.1, -18.3
O=C(O)CC1CO1 + O ⇌ O=C(O)CC(O)CO: opening of the epoxide with water, -25.5, -14.3
O=C(CS)NCO + O ⇌ NCO + O=C(O)CS: hydrolysis of the C(=O)-N bond, 8.2, 6.3
O=C(CS)NCO + C ⇌ CC(=O)NCO + CS: exchange of groups with methane, 3.1, 0.5
O=C(CS)NCO + ClCl ⇌ O=C(NCO)C(S)Cl + Cl: chlorination of a saturated carbon, -24.5, -23.9
O=C(CS)NCO + C ⇌ CCS + O=CNCO: exchange of groups with methane, 8.9, 6.8
CCOCO + ClCl ⇌ CCOC(O)Cl + Cl: chlorination of a saturated carbon, -34.4, -33.9
CCOCO + ClCl ⇌ CC(Cl)OCO + Cl: chlorination of a saturated carbon, -34.3, -33.4
CCOCO ⇌ CCOC=O + [H][H]: loss of hydrogen from the alcohol, 2.9, -5.5
CCOCO + C ⇌ CC + COCO: exchange of groups with methane, 5.7, 5.0
CSN(C(=O)O)P(C)C + O ⇌ CSNP(C)C + O=C(O)O: hydrolysis of the C(=O)-N bond, 1.8, 0.4
CSN(C(=O)O)P(C)C + CO ⇌ COC(=O)N(SC)P(C)C + O: esterification with methanol, -4.6, -3.4
CSN(C(=O)O)P(C)C + ClCl ⇌ CSN(C(=O)O)P(C)CCl + Cl: chlorination of a saturated carbon, -26.3, -25.5
CSN(C(=O)O)P(C)C + CN ⇌ CNC(=O)N(SC)P(C)C + O: condensation of the acid with methylamine, -8.5, -8.2
[N-]=[N+]=CC(=O)CC1CO1 + ClCl ⇌ [N-]=[N+]=CC(=O)CC1OC1Cl + Cl: chlorination of a saturated carbon, -28.9, -28.5
[N-]=[N+]=CC(=O)CC1CO1 + C ⇌ CC(=O)C=[N+]=[N-] + CC1CO1: exchange of groups with methane, 2.2, 0.0
[N-]=[N+]=CC(=O)CC1CO1 + O ⇌ [N-]=[N+]=CC(O)(O)CC1CO1: hydration of the carbonyl group, 0.8, 12.8
[N-]=[N+]=CC(=O)CC1CO1 + O ⇌ O=C(CO)CC1CO1 + N#N: exchange of diazo nitrogen for water, -50.6, -49.9
NC1CCC(CO)CC1 ⇌ C=C1CCC(N)CC1 + O: loss of water, 6.9, -4.1
NC1CCC(CO)CC1 ⇌ NC1CCC(C=O)CC1 + [H][H]: loss of hydrogen from the alcohol, 16.7, 8.0
NC1CCC(CO)CC1 + C ⇌ CC1CCC(N)CC1 + CO: exchange of groups with methane, 5.3, 3.5
NC1CCC(CO)CC1 + ClCl ⇌ NC1CCC(C(O)Cl)CC1 + Cl: chlorination of a saturated carbon, -34.8, -33.9
COC(=N)CP(C)C + C ⇌ COC(C)=N + CP(C)C: exchange of groups with methane, 2.3, 0.1
COC(=N)CP(C)C + [H][H] ⇌ COC(N)CP(C)C: hydrogenation of the C=N bond, -12.1, -3.9
COC(=N)CP(C)C + ClCl ⇌ COC(=N)C(Cl)P(C)C + Cl: chlorination of a saturated carbon, -27.0, -26.7
COC(=N)CP(C)C + ClCl ⇌ COC(=N)CP(C)CCl + Cl: chlorination of a saturated carbon, -26.8, -26.1
C1CC2CNCC2O1 + ClCl ⇌ ClC1NCC2CCOC21 + Cl: chlorination of a saturated carbon, -35.4, -34.9
C1CC2CNCC2O1 + ClCl ⇌ ClC12CCOC1CNC2 + Cl: chlorination of a saturated carbon, -31.6, -30.9
NCc1cnncc1F + ClCl ⇌ NC(Cl)c1cnncc1F + Cl: chlorination of a saturated carbon, -31.9, -30.9
NCc1cnncc1F + ClCl ⇌ NCc1cnnc(Cl)c1F + Cl: chlorination of the aromatic ring, -27.2, -26.7
NCc1cnncc1F + O[N+](=O)[O-] ⇌ NCc1cnnc([N+](=O)[O-])c1F + O: nitration of the aromatic ring with nitric acid, -20.6, -19.5
NCc1cnncc1F + O[N+](=O)[O-] ⇌ NCc1c(F)cnnc1[N+](=O)[O-] + O: nitration of the aromatic ring with nitric acid, -24.1, -22.4
COc1cn[nH]c1 + O[N+](=O)[O-] ⇌ COc1cn[nH]c1[N+](=O)[O-] + O: nitration of the aromatic ring with nitric acid, -25.7, -24.4
COc1cn[nH]c1 + ClCl ⇌ ClCOc1cn[nH]c1 + Cl: chlorination of a saturated carbon, -30.6, -30.0
COc1cn[nH]c1 + O[N+](=O)[O-] ⇌ COc1c[nH]nc1[N+](=O)[O-] + O: nitration of the aromatic ring with nitric acid, -24.1, -22.7
COc1cn[nH]c1 + ClCl ⇌ COc1c[nH]nc1Cl + Cl: chlorination of the aromatic ring, -26.9, -26.5
CCOC1CCSCC1 + C ⇌ CC + COC1CCSCC1: exchange of groups with methane, 5.9, 5.1
CCOC1CCSCC1 + ClCl ⇌ CCOC1CCSC(Cl)C1 + Cl: chlorination of a saturated carbon, -28.5, -28.0
CCOC1CCSCC1 + ClCl ⇌ CCOC1(Cl)CCSCC1 + Cl: chlorination of a saturated carbon, -35.6, -34.4
CCOC1CCSCC1 + OO ⇌ CCOC1CCS(=O)CC1 + O: oxidation of the sulfur atom with hydrogen peroxide, -53.9, -52.4
Nc1c[nH]c(NO)c1 + ClCl ⇌ Nc1c[nH]c(NO)c1Cl + Cl: chlorination of the aromatic ring, -28.7, -28.3
Nc1c[nH]c(NO)c1 + O[N+](=O)[O-] ⇌ Nc1cc(NO)[nH]c1[N+](=O)[O-] + O: nitration of the aromatic ring with nitric acid, -38.8, -36.4
Nc1c[nH]c(NO)c1 + ClCl ⇌ Nc1cc(NO)[nH]c1Cl + Cl: chlorination of the aromatic ring, -28.1, -27.7
Nc1c[nH]c(NO)c1 + O[N+](=O)[O-] ⇌ Nc1c[nH]c(NO)c1[N+](=O)[O-] + O: nitration of the aromatic ring with nitric acid, -37.2, -34.5